**Conformers (calculated, isolated molecules, atoms numbered as in the SMILES, hydrogens last, ±0.4 kJ/mol)**

CC(C)[C@H]1C[C@@H](Cl)CC[C@H]1C(=O)O:

| conformer | shape | relative energy (kJ/mol) |
| --- | --- | --- |
| 1 | C1-C2-C4-C5 62°; C9-C10-C11-O12 92°; C10-C11-O13-H30 177°; C2 on C4 equatorial; Cl7 on C6 equatorial; C11 on C10 axial | 0.00 |
| 2 | C1-C2-C4-C5 179°; C9-C10-C11-O12 -111°; C10-C11-O13-H30 -179°; C2 on C4 equatorial; Cl7 on C6 equatorial; C11 on C10 axial | 4.77 |
| 3 | C1-C2-C4-C5 81°; C9-C10-C11-O12 50°; C10-C11-O13-H30 -180°; C2 on C4 equatorial; Cl7 on C6 equatorial; C11 on C10 axial | 5.87 |
| 4 | C1-C2-C4-C5 -57°; C9-C10-C11-O12 -117°; C10-C11-O13-H30 -179°; C2 on C4 equatorial; Cl7 on C6 equatorial; C11 on C10 axial | 9.45 |
| 5 | C1-C2-C4-C5 53°; C9-C10-C11-O12 2°; C10-C11-O13-H30 178°; C2 on C4 axial; Cl7 on C6 axial; C11 on C10 equatorial | 16.31 |

CC(C)[C@H]1C[C@@H](Cl)CC[C@@H]1C(=O)O:

| conformer | shape | relative energy (kJ/mol) |
| --- | --- | --- |
| 1 | C1-C2-C4-C5 -61°; C9-C10-C11-O12 -68°; C10-C11-O13-H30 -178°; C2 on C4 equatorial; Cl7 on C6 equatorial; C11 on C10 equatorial | 0.00 |
| 2 | C1-C2-C4-C5 -62°; C9-C10-C11-O12 116°; C10-C11-O13-H30 180°; C2 on C4 equatorial; Cl7 on C6 equatorial; C11 on C10 equatorial | 1.25 |
| 3 | C1-C2-C4-C5 160°; C9-C10-C11-O12 -61°; C10-C11-O13-H30 -178°; C2 on C4 equatorial; Cl7 on C6 equatorial; C11 on C10 equatorial | 5.47 |
| 4 | C1-C2-C4-C5 58°; C9-C10-C11-O12 98°; C10-C11-O13-H30 176°; C2 on C4 equatorial; Cl7 on C6 equatorial; C11 on C10 equatorial | 11.38 |
| 5 | C1-C2-C4-C5 178°; C9-C10-C11-O12 -87°; C10-C11-O13-H30 -176° | 20.76 |

C=C([SiH3])CO/C=C\C:

| conformer | shape | relative energy (kJ/mol) |
| --- | --- | --- |
| 1 | C1-C2-C4-O5 137°; C2-C4-O5-C6 -70°; C4-O5-C6-C7 159° | 0.00 |
| 2 | C1-C2-C4-O5 3°; C2-C4-O5-C6 79°; C4-O5-C6-C7 -170° | 2.10 |
| 3 | C1-C2-C4-O5 -3°; C2-C4-O5-C6 -79°; C4-O5-C6-C7 165° | 2.15 |
| 4 | C1-C2-C4-O5 1°; C2-C4-O5-C6 -179°; C4-O5-C6-C7 -165° | 4.64 |

CC#CCC(=O)CSC:

| conformer | shape | relative energy (kJ/mol) |
| --- | --- | --- |
| 1 | C3-C4-C5-O6 -125°; C4-C5-C7-S8 80°; C5-C7-S8-C9 68° | 0.00 |
| 2 | C3-C4-C5-O6 -123°; C4-C5-C7-S8 82°; C5-C7-S8-C9 69° | 0.05 |
| 3 | C3-C4-C5-O6 -120°; C4-C5-C7-S8 82°; C5-C7-S8-C9 69° | 0.07 |
| 4 | C3-C4-C5-O6 8°; C4-C5-C7-S8 83°; C5-C7-S8-C9 67° | 4.77 |
| 5 | C3-C4-C5-O6 -129°; C4-C5-C7-S8 67°; C5-C7-S8-C9 -96° | 7.33 |

NC(=O)c1cnc(Cc2ccccc2)nc1:

| conformer | shape | relative energy (kJ/mol) |
| --- | --- | --- |
| 1 | H17-N1-C2-O3 9°; N1-C2-C4-C5 -19°; N6-C7-C8-C9 89°; C7-C8-C9-C10 85° | 0.00 |
| 2 | H17-N1-C2-O3 8°; N1-C2-C4-C5 -16°; N6-C7-C8-C9 -87°; C7-C8-C9-C10 -86° | 0.46 |
| 3 | H17-N1-C2-O3 -161°; N1-C2-C4-C5 16°; N6-C7-C8-C9 175°; C7-C8-C9-C10 -88° | 8.23 |

OB(O)[C@H]1CO[C@H]2CC[C@H]21:

| conformer | shape | relative energy (kJ/mol) |
| --- | --- | --- |
| 1 | H11-O1-B2-O3 -178°; O1-B2-O3-H12 -1°; O1-B2-C4-C5 -160° | 0.00 |
| 2 | H11-O1-B2-O3 -179°; O1-B2-O3-H12 180°; O1-B2-C4-C5 -14° | 10.82 |
| 3 | H11-O1-B2-O3 0°; O1-B2-O3-H12 -1°; O1-B2-C4-C5 -16° | 10.87 |